**Tautomeric equilibria (calculated, gas phase, 298.15 K, ±0.5 kcal/mol)**

tautomer A: tautomer B | ΔH (A to B) (kcal/mol) | ΔG (A to B) (kcal/mol)
C=C(O)C1=NCC(=O)C=C1: CC(=O)c1ccc(O)cn1 | -25.9 | -26.2
CC(O)=C1C=CC(=O)C=N1: CC(=O)c1ccc(O)cn1 | -13.0 | -13.4
CC(=O)C1C=CC(=O)C=N1: CC(=O)c1ccc(O)cn1 | -23.6 | -23.4
CC(=O)C1=NCC(=O)C=C1: CC(=O)c1ccc(O)cn1 | -19.1 | -18.3
C=C(O)C1C=CC(=O)N=C1: CC(=O)c1ccc(O)nc1 | -39.6 | -39.2
C=C(O)c1ccc(=O)[nH]c1: CC(=O)c1ccc(O)nc1 | -12.4 | -12.7
CC(=O)C1=CCC(=O)N=C1: CC(=O)c1ccc(O)nc1 | -24.8 | -24.0
C=C(O)C1=CCC(=S)N=C1: CC(=O)c1ccc(S)nc1 | -39.3 | -39.6
CC(=O)C1C=CC(=S)N=C1: CC(=O)c1ccc(S)nc1 | -30.6 | -30.6
CC(=O)c1ccc(=S)[nH]c1: CC(=O)c1ccc(S)nc1 | -0.9 | -1.3
CC(O)=C1C=CC(=S)N=C1: CC(=O)c1ccc(S)nc1 | -26.5 | -26.7